Tautomeric equilibria, computed (isolated molecules, 298.15 K, ±0.014 eV)

tautomer A: tautomer B | ΔH (A to B) (eV) | ΔG (A to B) (eV) | B at equilibrium (%)
O=C(C[SiH3])NO: ONC(O)=C[SiH3] | 0.838 | 0.848 | <1
O=C(C[SiH3])NO: ON=C(O)C[SiH3] | 0.089 | 0.083 | 4
O=C(C[SiH3])NO: O=NC(O)C[SiH3] | 1.120 | 1.114 | <1
O=C(Cc1ccco1)NO: O=NC(O)Cc1ccco1 | 1.107 | 1.098 | <1
O=C(Cc1ccco1)NO: ON=C(O)Cc1ccco1 | 0.133 | 0.123 | <1
O=C(Cc1ccco1)NO: ONC(O)=Cc1ccco1 | 0.686 | 0.698 | <1
O=CCC(=O)NO: OC=CC(O)=NO | 0.349 | 0.369 | <1
O=CCC(=O)NO: O=CCC(O)N=O | 1.133 | 1.115 | <1
O=CCC(=O)NO: O=CCC(O)=NO | 0.145 | 0.119 | <1
O=CCC(=O)NO: O=C(C=CO)NO | -0.063 | -0.021 | 70
CC(=O)OCC(=O)O: C=C(O)OC=C(O)O | 2.217 | 2.209 | <1
CC(=O)OCC(=O)O: C=C(O)OCC(=O)O | 1.174 | 1.221 | <1
CC(=O)OCC(=O)O: CC(=O)OC=C(O)O | 1.079 | 1.096 | <1
CP(C)CC(=O)O: CP(C)C=C(O)O | 0.863 | 0.856 | <1
CS(=O)(=O)CC(=O)O: CS(=O)(=O)C=C(O)O | 0.548 | 0.582 | <1
CS(=O)CC(=O)O: CS(=O)C=C(O)O | 0.666 | 0.667 | <1
C[Si](C)(C)CC(=O)O: C[Si](C)(C)C=C(O)O | 1.051 | 1.041 | <1